**Conformers of C[S@@](=O)[P@@H]CF, calculated (gas phase, atoms numbered as in the SMILES, hydrogens last, ±0.4 kJ/mol)**

conformer: shape | ΔE (kJ/mol)
- 1: C1-S2-P4-C5 -160°; S2-P4-C5-F6 -89° | 0.00
- 2: C1-S2-P4-C5 -165°; S2-P4-C5-F6 174° | 5.20
- 3: C1-S2-P4-C5 -68°; S2-P4-C5-F6 75° | 8.61
- 4: C1-S2-P4-C5 84°; S2-P4-C5-F6 50° | 10.96